# Calculated reaction enthalpies from bond strengths (isolated molecules, 298.15 K, bond dissociation enthalpies in kJ/mol, ±2 kJ/mol)

C#CC=CN(C)C + ammonia, N → C#CC=CN + dimethylamine, CNC; broken C-N in C#CC=CN(C)C 416.5, N-H in ammonia, N 448.6; formed C-N in C#CC=CN 452.8, N-H in dimethylamine, CNC 392.6; ΔH 865.1 - 845.4 = 19.7 kJ/mol

COC1COC(N)C1 + water, O → methyl hydroperoxide, COO + NC1CCCO1; broken O-C in COC1COC(N)C1 358.2, O-H in water, O 496.4; formed O-O in methyl hydroperoxide, COO 184.3, C-H in NC1CCCO1 409.4; ΔH 854.6 - 593.7 = 260.9 kJ/mol

NCc1ccc(C=O)s1 + methane, C → CC(=O)c1ccc(CN)s1 + hydrogen, [H][H]; broken C-H in NCc1ccc(C=O)s1 376.9, C-H in methane, C 438.0; formed C-C in CC(=O)c1ccc(CN)s1 353.9, H-H in hydrogen, [H][H] 435.4; ΔH 814.9 - 789.3 = 25.6 kJ/mol

cyclopentane, C1CCCC1 + bromine, BrBr → hydrogen bromide, Br + bromocyclopentane, BrC1CCCC1; broken H-C in cyclopentane, C1CCCC1 402.0, Br-Br in bromine, BrBr 192.5; formed H-Br in hydrogen bromide, Br 364.7, C-Br in bromocyclopentane, BrC1CCCC1 290.4; ΔH 594.5 - 655.1 = -60.6 kJ/mol

COC(=O)C=CC(N)=O + hydrogen chloride, Cl → NC(=O)Cl + C=CC(=O)OC; broken C-C in COC(=O)C=CC(N)=O 417.5, Cl-H in hydrogen chloride, Cl 431.1; formed C-Cl in NC(=O)Cl 353.2, C-H in C=CC(=O)OC 470.0; ΔH 848.6 - 823.2 = 25.4 kJ/mol

CCC(O)C=CC=O + hydrogen chloride, Cl → O=CC=CC(O)Cl + ethane, CC; broken C-C in CCC(O)C=CC=O 246.0, Cl-H in hydrogen chloride, Cl 431.1; formed C-Cl in O=CC=CC(O)Cl 227.9, C-H in ethane, CC 422.8; ΔH 677.1 - 650.7 = 26.4 kJ/mol